Calculated conformers (isolated molecules, atoms numbered as in the SMILES, hydrogens last, ±0.4 kJ/mol):

CC(=O)N[C@H]1CCCC[C@H](C(=O)c2nnsn2)CN1:

{"conformer": "1", "shape": "C1-C2-N4-C5 174°; C2-N4-C5-C6 169°; C9-C10-C11-O12 -19°; C10-C11-C13-N14 -12°", "relative_energy_kj_per_mol": 0.0}
{"conformer": "2", "shape": "C1-C2-N4-C5 170°; C2-N4-C5-C6 171°; C9-C10-C11-O12 -18°; C10-C11-C13-N14 -12°", "relative_energy_kj_per_mol": 0.9}
{"conformer": "3", "shape": "C1-C2-N4-C5 177°; C2-N4-C5-C6 169°; C9-C10-C11-O12 -108°; C10-C11-C13-N14 14°", "relative_energy_kj_per_mol": 2.6}
{"conformer": "4", "shape": "C1-C2-N4-C5 -177°; C2-N4-C5-C6 80°; C9-C10-C11-O12 -104°; C10-C11-C13-N14 9°", "relative_energy_kj_per_mol": 14.3}
{"conformer": "5", "shape": "C1-C2-N4-C5 179°; C2-N4-C5-C6 -51°; C9-C10-C11-O12 -108°; C10-C11-C13-N14 3°", "relative_energy_kj_per_mol": 16.0}

CC(=O)N[C@H]1CCCC[C@@H](C(=O)c2nnsn2)CN1:

{"conformer": "1", "shape": "C1-C2-N4-C5 -178°; C2-N4-C5-C6 81°; C9-C10-C11-O12 132°; C10-C11-C13-N14 149°", "relative_energy_kj_per_mol": 0.0}
{"conformer": "2", "shape": "C1-C2-N4-C5 -178°; C2-N4-C5-C6 81°; C9-C10-C11-O12 18°; C10-C11-C13-N14 10°", "relative_energy_kj_per_mol": 0.1}
{"conformer": "3", "shape": "C1-C2-N4-C5 -174°; C2-N4-C5-C6 83°; C9-C10-C11-O12 20°; C10-C11-C13-N14 8°", "relative_energy_kj_per_mol": 0.8}
{"conformer": "4", "shape": "C1-C2-N4-C5 -178°; C2-N4-C5-C6 78°; C9-C10-C11-O12 14°; C10-C11-C13-N14 0°", "relative_energy_kj_per_mol": 2.8}

CC(=O)N[C@H]1CCCC[C@H](/C(C)=N/c2ccc3c[nH]nc3c2)CC1:

{"conformer": "1", "shape": "C1-C2-N4-C5 178°; C2-N4-C5-C6 152°; C9-C10-C11-C12 -63°; C11-N13-C14-C15 114°", "relative_energy_kj_per_mol": 0.0}
{"conformer": "2", "shape": "C1-C2-N4-C5 176°; C2-N4-C5-C6 155°; C9-C10-C11-C12 -48°; C11-N13-C14-C15 -107°", "relative_energy_kj_per_mol": 1.0}
{"conformer": "3", "shape": "C1-C2-N4-C5 179°; C2-N4-C5-C6 155°; C9-C10-C11-C12 -67°; C11-N13-C14-C15 -93°", "relative_energy_kj_per_mol": 8.7}
{"conformer": "4", "shape": "C1-C2-N4-C5 179°; C2-N4-C5-C6 153°; C9-C10-C11-C12 -63°; C11-N13-C14-C15 -114°", "relative_energy_kj_per_mol": 12.2}
{"conformer": "5", "shape": "C1-C2-N4-C5 -180°; C2-N4-C5-C6 158°; C9-C10-C11-C12 161°; C11-N13-C14-C15 -97°", "relative_energy_kj_per_mol": 13.4}

CC(=O)N[C@H]1CCCC[C@@H](/C(C)=N\c2ccc3c[nH]nc3c2)CC1:

{"conformer": "1", "shape": "C1-C2-N4-C5 -178°; C2-N4-C5-C6 157°; C9-C10-C11-C12 55°; C11-N13-C14-C15 -97°", "relative_energy_kj_per_mol": 0.0}
{"conformer": "2", "shape": "C1-C2-N4-C5 180°; C2-N4-C5-C6 157°; C9-C10-C11-C12 65°; C11-N13-C14-C15 -106°", "relative_energy_kj_per_mol": 0.1}
{"conformer": "3", "shape": "C1-C2-N4-C5 -179°; C2-N4-C5-C6 79°; C9-C10-C11-C12 54°; C11-N13-C14-C15 -103°", "relative_energy_kj_per_mol": 1.3}
{"conformer": "4", "shape": "C1-C2-N4-C5 -179°; C2-N4-C5-C6 79°; C9-C10-C11-C12 69°; C11-N13-C14-C15 98°", "relative_energy_kj_per_mol": 1.4}
{"conformer": "5", "shape": "C1-C2-N4-C5 177°; C2-N4-C5-C6 72°; C9-C10-C11-C12 52°; C11-N13-C14-C15 107°", "relative_energy_kj_per_mol": 2.5}

CC(=O)N[C@H]1CCCC[C@@H](C)CC1:

{"conformer": "1", "shape": "C1-C2-N4-C5 179°; C2-N4-C5-C6 152°", "relative_energy_kj_per_mol": 0.0}
{"conformer": "2", "shape": "C1-C2-N4-C5 -176°; C2-N4-C5-C6 77°", "relative_energy_kj_per_mol": 0.0}
{"conformer": "3", "shape": "C1-C2-N4-C5 -177°; C2-N4-C5-C6 76°", "relative_energy_kj_per_mol": 4.0}
{"conformer": "4", "shape": "C1-C2-N4-C5 177°; C2-N4-C5-C6 157°", "relative_energy_kj_per_mol": 5.2}
{"conformer": "5", "shape": "C1-C2-N4-C5 177°; C2-N4-C5-C6 152°", "relative_energy_kj_per_mol": 6.7}

CC(=O)N[C@H]1CCCC[C@H](C=O)[C@H]1CO:

{"conformer": "1", "shape": "C1-C2-N4-C5 -174°; C2-N4-C5-C6 136°; C9-C10-C11-O12 -111°; C10-C13-C14-O15 58°; C13-C14-O15-H34 79°; hydrogen bond O15-H···O3 1.86 Å", "relative_energy_kj_per_mol": 0.0}
{"conformer": "2", "shape": "C1-C2-N4-C5 -178°; C2-N4-C5-C6 -52°; C9-C10-C11-O12 -136°; C10-C13-C14-O15 -156°; C13-C14-O15-H34 -66°; hydrogen bond O15-H···O3 1.79 Å", "relative_energy_kj_per_mol": 16.7}
{"conformer": "3", "shape": "C1-C2-N4-C5 -173°; C2-N4-C5-C6 145°; C9-C10-C11-O12 85°; C10-C13-C14-O15 46°; C13-C14-O15-H34 83°; hydrogen bond O15-H···O3 1.86 Å", "relative_energy_kj_per_mol": 17.4}
{"conformer": "4", "shape": "C1-C2-N4-C5 -179°; C2-N4-C5-C6 87°; C9-C10-C11-O12 131°; C10-C13-C14-O15 -170°; C13-C14-O15-H34 176°; hydrogen bond N4-H···O15 2.05 Å", "relative_energy_kj_per_mol": 19.9}
{"conformer": "5", "shape": "C1-C2-N4-C5 180°; C2-N4-C5-C6 158°; C9-C10-C11-O12 9°; C10-C13-C14-O15 -64°; C13-C14-O15-H34 76°", "relative_energy_kj_per_mol": 20.6}